Conformers (computed, gas phase, atoms numbered as in the SMILES, hydrogens last, machine-learned potential, ±0.004 eV)

C=C(CO/C=C/C(=O)OC)SC:

{"conformer": "1", "shape": "C1-C2-C3-O4 135°; C2-C3-O4-C5 -73°; C3-O4-C5-C6 -1°; C5-C6-C7-O8 0°; C6-C7-O9-C10 180°", "relative_energy_ev": 0.000}
{"conformer": "2", "shape": "C1-C2-C3-O4 -121°; C2-C3-O4-C5 -177°; C3-O4-C5-C6 0°; C5-C6-C7-O8 1°; C6-C7-O9-C10 180°", "relative_energy_ev": 0.009}
{"conformer": "3", "shape": "C1-C2-C3-O4 -9°; C2-C3-O4-C5 180°; C3-O4-C5-C6 -1°; C5-C6-C7-O8 -1°; C6-C7-O9-C10 180°", "relative_energy_ev": 0.014}
{"conformer": "4", "shape": "C1-C2-C3-O4 -104°; C2-C3-O4-C5 -178°; C3-O4-C5-C6 0°; C5-C6-C7-O8 -2°; C6-C7-O9-C10 180°", "relative_energy_ev": 0.016}

C=C(CO/C=C\C(=O)OC)SC:

{"conformer": "1", "shape": "C1-C2-C3-O4 -115°; C2-C3-O4-C5 72°; C3-O4-C5-C6 -170°; C5-C6-C7-O8 -176°; C6-C7-O9-C10 179°", "relative_energy_ev": 0.000}
{"conformer": "2", "shape": "C1-C2-C3-O4 -119°; C2-C3-O4-C5 68°; C3-O4-C5-C6 -171°; C5-C6-C7-O8 -180°; C6-C7-O9-C10 180°", "relative_energy_ev": 0.001}
{"conformer": "3", "shape": "C1-C2-C3-O4 125°; C2-C3-O4-C5 178°; C3-O4-C5-C6 -178°; C5-C6-C7-O8 4°; C6-C7-O9-C10 -180°", "relative_energy_ev": 0.001}
{"conformer": "4", "shape": "C1-C2-C3-O4 6°; C2-C3-O4-C5 -180°; C3-O4-C5-C6 180°; C5-C6-C7-O8 -1°; C6-C7-O9-C10 -180°", "relative_energy_ev": 0.016}

N[C@H](CO)[C@H]1CCCCC[C@]2(N)CCC[C@]3(Cl)N[C@@H](Br)[C@]123:

{"conformer": "1", "shape": "H22-N1-C2-C3 52°; N1-C2-C3-O4 170°; C2-C3-O4-H27 178°; N1-C2-C5-C6 -155°; C10-C11-N12-H39 179°; hydrogen bond N12-H···N1 2.05 Å", "relative_energy_ev": 0.000}
{"conformer": "2", "shape": "H22-N1-C2-C3 59°; N1-C2-C3-O4 56°; C2-C3-O4-H27 -85°; N1-C2-C5-C6 -172°; C10-C11-N12-H39 168°; hydrogen bond N12-H···N1 2.15 Å", "relative_energy_ev": 0.082}
{"conformer": "3", "shape": "H22-N1-C2-C3 -166°; N1-C2-C3-O4 -59°; C2-C3-O4-H27 70°; N1-C2-C5-C6 -176°; C10-C11-N12-H39 54°; hydrogen bond N1-H···N12 2.19 Å", "relative_energy_ev": 0.121}
{"conformer": "4", "shape": "H22-N1-C2-C3 -170°; N1-C2-C3-O4 66°; C2-C3-O4-H27 -48°; N1-C2-C5-C6 83°; C10-C11-N12-H39 -60°; hydrogen bond O4-H···N1 2.28 Å", "relative_energy_ev": 0.164}
{"conformer": "5", "shape": "H22-N1-C2-C3 -169°; N1-C2-C3-O4 55°; C2-C3-O4-H27 -37°; N1-C2-C5-C6 -157°; C10-C11-N12-H39 -69°; hydrogen bond O4-H···N1 2.14 Å", "relative_energy_ev": 0.225}

N[C@H](CO)[C@H]1CCCCC[C@@]2(N)CCC[C@]3(Cl)N[C@@H](Br)[C@@]123:

{"conformer": "1", "shape": "H22-N1-C2-C3 78°; N1-C2-C3-O4 61°; C2-C3-O4-H27 -45°; N1-C2-C5-C6 85°; C10-C11-N12-H39 152°; hydrogen bond O4-H···N1 2.22 Å", "relative_energy_ev": 0.000}
{"conformer": "2", "shape": "H22-N1-C2-C3 -42°; N1-C2-C3-O4 61°; C2-C3-O4-H27 70°; N1-C2-C5-C6 92°; C10-C11-N12-H39 155°", "relative_energy_ev": 0.018}
{"conformer": "3", "shape": "H22-N1-C2-C3 -166°; N1-C2-C3-O4 67°; C2-C3-O4-H27 -172°; N1-C2-C5-C6 81°; C10-C11-N12-H39 154°", "relative_energy_ev": 0.049}
{"conformer": "4", "shape": "H22-N1-C2-C3 -165°; N1-C2-C3-O4 67°; C2-C3-O4-H27 -172°; N1-C2-C5-C6 82°; C10-C11-N12-H39 -77°", "relative_energy_ev": 0.070}
{"conformer": "5", "shape": "H22-N1-C2-C3 -161°; N1-C2-C3-O4 58°; C2-C3-O4-H27 -44°; N1-C2-C5-C6 79°; C10-C11-N12-H39 159°; hydrogen bond O4-H···N1 2.17 Å", "relative_energy_ev": 0.198}

CC#CC[C@H](O)[C@@H](O)C(C)=O:

{"conformer": "1", "shape": "C3-C4-C5-O6 -57°; C4-C5-O6-H18 43°; C4-C5-C7-O8 47°; C5-C7-O8-H20 120°; C5-C7-C9-C10 54°; hydrogen bond O8-H···O11 1.97 Å", "relative_energy_ev": 0.000}
{"conformer": "2", "shape": "C3-C4-C5-O6 -59°; C4-C5-O6-H18 51°; C4-C5-C7-O8 -69°; C5-C7-O8-H20 123°; C5-C7-C9-C10 64°; hydrogen bond O8-H···O11 1.95 Å", "relative_energy_ev": 0.002}
{"conformer": "3", "shape": "C3-C4-C5-O6 -62°; C4-C5-O6-H18 -67°; C4-C5-C7-O8 59°; C5-C7-O8-H20 130°; C5-C7-C9-C10 52°; hydrogen bond O8-H···O11 1.96 Å", "relative_energy_ev": 0.008}
{"conformer": "4", "shape": "C3-C4-C5-O6 -176°; C4-C5-O6-H18 169°; C4-C5-C7-O8 65°; C5-C7-O8-H20 39°; C5-C7-C9-C10 172°; hydrogen bond O6-H···O11 2.12 Å; hydrogen bond O8-H···O6 2.21 Å", "relative_energy_ev": 0.037}
{"conformer": "5", "shape": "C3-C4-C5-O6 57°; C4-C5-O6-H18 58°; C4-C5-C7-O8 -62°; C5-C7-O8-H20 128°; C5-C7-C9-C10 62°; hydrogen bond O8-H···O11 1.93 Å", "relative_energy_ev": 0.085}

NC(=O)[C@H]1[C@@H](Br)c2ccccc2[C@H]1O[C@H]1CCC[C@H]2NCC[C@H]2C1:

{"conformer": "1", "shape": "H25-N1-C2-O3 10°; N1-C2-C4-C5 13°; C12-C13-O14-C15 -134°; C13-O14-C15-C16 84°", "relative_energy_ev": 0.000}
{"conformer": "2", "shape": "H25-N1-C2-O3 -10°; N1-C2-C4-C5 -119°; C12-C13-O14-C15 -62°; C13-O14-C15-C16 107°; hydrogen bond N1-H···O14 1.93 Å", "relative_energy_ev": 0.004}
{"conformer": "3", "shape": "H25-N1-C2-O3 7°; N1-C2-C4-C5 -60°; C12-C13-O14-C15 -152°; C13-O14-C15-C16 148°", "relative_energy_ev": 0.013}
{"conformer": "4", "shape": "H25-N1-C2-O3 6°; N1-C2-C4-C5 -52°; C12-C13-O14-C15 -145°; C13-O14-C15-C16 -61°", "relative_energy_ev": 0.043}
{"conformer": "5", "shape": "H25-N1-C2-O3 7°; N1-C2-C4-C5 -52°; C12-C13-O14-C15 -145°; C13-O14-C15-C16 -62°", "relative_energy_ev": 0.067}